# Calculated molecules in contact (isolated molecules, best geometry found, against the relaxed molecules far apart, ±0.1 kcal/mol)

pair	interaction energy (kcal/mol)	closest contact
ammonia, N with ethylene oxide, C1CO1	-4.3	H···O 2.17 Å
CC(=O)CCCl with chloromethane, CCl	-5.0	O···H 2.33 Å
acetaldehyde, CC=O with nitromethane, C[N+](=O)[O-]	-6.1	O···H 2.34 Å